Bond dissociation enthalpies (computed, isolated molecules, 298.15 K, some bonds left out, ±0.02 eV):

CC(C)c1ccc(C(N)=O)nc1:

bond: radicals formed | bond dissociation enthalpy (eV)
C-C: methyl radical, [CH3] + C[CH]c1ccc(C(N)=O)nc1 | 3.301
C-H: C[C](C)c1ccc(C(N)=O)nc1 + hydrogen atom, [H] | 3.746
C-C: CC(C)c1cc[c]nc1 + N[C]=O | 4.357
C-H: [CH2]C(C)c1ccc(C(N)=O)nc1 + hydrogen atom, [H] | 4.412
C-C: isopropyl radical, C[CH]C + NC(=O)c1cc[c]cn1 | 4.443
C-N: CC(C)c1ccc([C]=O)nc1 + amino radical, [NH2] | 4.542
C-H: CC(C)c1[c]nc(C(N)=O)cc1 + hydrogen atom, [H] | 4.650
C-H: CC(C)c1[c]cc(C(N)=O)nc1 + hydrogen atom, [H] | 4.839
C-H: CC(C)c1c[c]c(C(N)=O)nc1 + hydrogen atom, [H] | 4.998
N-H: CC(C)c1ccc(C([NH])=O)nc1 + hydrogen atom, [H] | 5.032

COC(=O)C(N)SC:

C-S: COC(=O)[CH]N + C[S] | 2.374
C-N: COC(=O)[CH]SC + amino radical, [NH2] | 3.211
C-S: COC(=O)C(N)[S] + methyl radical, [CH3] | 3.269
C-H: COC(=O)[C](N)SC + hydrogen atom, [H] | 3.464
C-C: CO[C]=O + CS[CH]N | 3.622
C-H: [CH2]SC(N)C(=O)OC + hydrogen atom, [H] | 4.095
C-H: [CH2]OC(=O)C(N)SC + hydrogen atom, [H] | 4.324
C-O: methoxy radical, C[O] + CSC(N)[C]=O | 4.375
N-H: COC(=O)C([NH])SC + hydrogen atom, [H] | 4.402

C=CC(S)CC(C=C)OC(F)(F)F:

C-S: C=C[CH]CC(C=C)OC(F)(F)F + sulfanyl radical, [SH] | 2.609
C-C: C=C[CH]S + [CH2]C(C=C)OC(F)(F)F | 3.184
C-C: [CH2]C(S)C=C + C=C[CH]OC(F)(F)F | 3.245
C-H: C=C[C](S)CC(C=C)OC(F)(F)F + hydrogen atom, [H] | 3.497
C-O: C=C[CH]CC(S)C=C + [O]C(F)(F)F | 3.688
C-H: C=C[C](CC(S)C=C)OC(F)(F)F + hydrogen atom, [H] | 3.707
S-H: C=CC([S])CC(C=C)OC(F)(F)F + hydrogen atom, [H] | 3.794
C-C: vinyl radical, [CH]=C + C=CC(C[CH]S)OC(F)(F)F | 4.093
C-C: C=CC(S)C[CH]OC(F)(F)F + vinyl radical, [CH]=C | 4.322
C-H: C=CC(S)[CH]C(C=C)OC(F)(F)F + hydrogen atom, [H] | 4.357
C-O: C=CC([O])CC(S)C=C + F[C](F)F | 4.563
C-H: C=[C]C(S)CC(C=C)OC(F)(F)F + hydrogen atom, [H] | 4.644
C-H: C=[C]C(CC(S)C=C)OC(F)(F)F + hydrogen atom, [H] | 4.781
C-H: [CH]=CC(S)CC(C=C)OC(F)(F)F + hydrogen atom, [H] | 4.805
C-H: [CH]=CC(CC(S)C=C)OC(F)(F)F + hydrogen atom, [H] | 4.845
C-F: C=CC(S)CC(C=C)O[C](F)F + fluorine atom, [F] | 5.523

C#CCC(C)(C)Cl:

C-C: C#C[CH2] + C[C](C)Cl | 3.313
C-Cl: C#CC[C](C)C + chlorine atom, [Cl] | 3.719
C-C: C#CC[C](C)Cl + methyl radical, [CH3] | 3.866
C-H: C#C[CH]C(C)(C)Cl + hydrogen atom, [H] | 3.907
C-H: C#CCC([CH2])(C)Cl + hydrogen atom, [H] | 4.427
C-C: [C]#C + [CH2]C(C)(C)Cl | 5.416
C-H: [C]#CCC(C)(C)Cl + hydrogen atom, [H] | 5.785